## Calculated conformers (gas phase, atoms numbered as in the SMILES, hydrogens last, from a machine-learned potential, ±0.4 kJ/mol)

### C=Cc1nn(B(O)O/C=N/[C@@H]2CCOC2)nc1Cl

| conformer | shape | ΔE (kJ/mol) |
| --- | --- | --- |
| 1 | C1-C2-C3-N4 0°; N4-N5-B6-O7 1°; N5-B6-O7-H22 180°; N5-B6-O8-C9 180°; B6-O8-C9-N10 1°; hydrogen bond O7-H···N10 1.87 Å | 0.00 |
| 2 | C1-C2-C3-N4 0°; N4-N5-B6-O7 179°; N5-B6-O7-H22 0°; N5-B6-O8-C9 178°; B6-O8-C9-N10 173°; hydrogen bond O7-H···N16 2.27 Å | 9.99 |
| 3 | C1-C2-C3-N4 2°; N4-N5-B6-O7 0°; N5-B6-O7-H22 0°; N5-B6-O8-C9 178°; B6-O8-C9-N10 179°; hydrogen bond O7-H···N4 2.26 Å | 11.03 |
| 4 | C1-C2-C3-N4 2°; N4-N5-B6-O7 1°; N5-B6-O7-H22 0°; N5-B6-O8-C9 -178°; B6-O8-C9-N10 -177°; hydrogen bond O7-H···N4 2.26 Å | 13.01 |
| 5 | C1-C2-C3-N4 1°; N4-N5-B6-O7 -180°; N5-B6-O7-H22 -1°; N5-B6-O8-C9 179°; B6-O8-C9-N10 178°; hydrogen bond O7-H···N16 2.26 Å | 16.72 |

### C=Cc1nn[nH]c1CNc1ccccc1[Si](C)(C)CCO

| conformer | shape | ΔE (kJ/mol) |
| --- | --- | --- |
| 1 | C1-C2-C3-N4 161°; N6-C7-C8-N9 27°; C7-C8-N9-C10 179°; C8-N9-C10-C11 9°; C14-C15-Si16-C17 -18°; hydrogen bond N6-H···O21 1.83 Å | 0.00 |
| 2 | C1-C2-C3-N4 2°; N6-C7-C8-N9 27°; C7-C8-N9-C10 55°; C8-N9-C10-C11 33°; C14-C15-Si16-C17 -177°; hydrogen bond N6-H···O21 1.92 Å | 3.12 |
| 3 | C1-C2-C3-N4 160°; N6-C7-C8-N9 33°; C7-C8-N9-C10 80°; C8-N9-C10-C11 -9°; C14-C15-Si16-C17 -8°; hydrogen bond N6-H···O21 1.90 Å | 5.78 |
| 4 | C1-C2-C3-N4 152°; N6-C7-C8-N9 -64°; C7-C8-N9-C10 174°; C8-N9-C10-C11 6°; C14-C15-Si16-C17 4°; hydrogen bond N6-H···O21 1.99 Å | 8.22 |
| 5 | C1-C2-C3-N4 159°; N6-C7-C8-N9 32°; C7-C8-N9-C10 -177°; C8-N9-C10-C11 -108°; C14-C15-Si16-C17 78°; hydrogen bond N6-H···O21 1.88 Å | 11.64 |

### C=Cc1nnc(B(O)O)nc1NS(=O)(=O)c1ccccc1Br

| conformer | shape | ΔE (kJ/mol) |
| --- | --- | --- |
| 1 | C1-C2-C3-N4 24°; N5-C6-B7-O8 0°; C6-B7-O8-H26 1°; C6-B7-O9-H27 -1°; N10-C11-N12-S13 -7° | 0.00 |
| 2 | C1-C2-C3-N4 -23°; N5-C6-B7-O8 0°; C6-B7-O8-H26 -1°; C6-B7-O9-H27 1°; N10-C11-N12-S13 5° | 0.02 |
| 3 | C1-C2-C3-N4 143°; N5-C6-B7-O8 -178°; C6-B7-O8-H26 -1°; C6-B7-O9-H27 0°; N10-C11-N12-S13 9° | 2.04 |
| 4 | C1-C2-C3-N4 -5°; N5-C6-B7-O8 -1°; C6-B7-O8-H26 0°; C6-B7-O9-H27 1°; N10-C11-N12-S13 100° | 5.55 |

### C=Cc1nnc(C(C)(C)CC#N)c2snnc12

| conformer | shape | ΔE (kJ/mol) |
| --- | --- | --- |
| 1 | C1-C2-C3-N4 -179°; N5-C6-C7-C8 120°; C6-C7-C10-C11 -180° | 0.00 |
| 2 | C1-C2-C3-N4 1°; N5-C6-C7-C8 119°; C6-C7-C10-C11 -180° | 0.17 |
| 3 | C1-C2-C3-N4 179°; N5-C6-C7-C8 58°; C6-C7-C10-C11 -63° | 3.59 |
| 4 | C1-C2-C3-N4 1°; N5-C6-C7-C8 -155°; C6-C7-C10-C11 -65° | 4.34 |

### C=Cc1nnc(C)c(N)n1

| conformer | shape | ΔE (kJ/mol) |
| --- | --- | --- |
| 1 | C1-C2-C3-N4 -179°; C6-C8-N9-H17 -20° | 0.00 |
| 2 | C1-C2-C3-N4 -1°; C6-C8-N9-H17 168° | 3.04 |

### C=Cc1nnc(CCc2nc(N)c(NN)cc2C(C)(C)C)o1

| conformer | shape | ΔE (kJ/mol) |
| --- | --- | --- |
| 1 | C1-C2-C3-N4 -173°; N5-C6-C7-C8 110°; C6-C7-C8-C9 65°; C7-C8-C9-N10 59°; N10-C11-N12-H30 10° | 0.00 |
| 2 | C1-C2-C3-N4 -176°; N5-C6-C7-C8 113°; C6-C7-C8-C9 -55°; C7-C8-C9-N10 77°; N10-C11-N12-H30 10° | 3.85 |
| 3 | C1-C2-C3-N4 179°; N5-C6-C7-C8 112°; C6-C7-C8-C9 178°; C7-C8-C9-N10 69°; N10-C11-N12-H30 151° | 9.84 |
| 4 | C1-C2-C3-N4 -1°; N5-C6-C7-C8 -112°; C6-C7-C8-C9 180°; C7-C8-C9-N10 69°; N10-C11-N12-H30 -149° | 12.69 |
| 5 | C1-C2-C3-N4 -179°; N5-C6-C7-C8 110°; C6-C7-C8-C9 -51°; C7-C8-C9-N10 93°; N10-C11-N12-H30 151° | 19.83 |